## Geometry, computed (gas phase, Å, at the energy minimum)

### CP(C)[C@@H]1CC[C@@H]1CN, C7H16NP

Rotational constants (GHz): 1.757, 1.130, 0.801

25
CP(C)[C@@H]1CC[C@@H]1CN C7H16NP
C 1.988 1.981 -0.424
P 0.420 1.385 0.322
C 0.963 1.187 2.066
C 0.518 -0.363 -0.229
C 0.444 -0.643 -1.751
C -0.333 -1.937 -1.430
C -0.670 -1.357 -0.035
C -2.056 -0.740 -0.003
N -2.327 -0.072 1.271
H 2.827 1.330 -0.172
H 2.202 2.988 -0.066
H 1.886 2.024 -1.508
H 1.901 0.634 2.131
H 0.193 0.648 2.618
H 1.095 2.166 2.526
H 1.428 -0.814 0.179
H 1.388 -0.733 -2.284
H -0.182 0.088 -2.263
H 0.331 -2.797 -1.362
H -1.177 -2.189 -2.071
H -0.568 -2.029 0.816
H -2.182 -0.076 -0.867
H -2.778 -1.551 -0.120
H -3.324 -0.011 1.424
H -1.987 0.882 1.233

### CP(C)[C@@H]1CC[C@H]1CN, C7H16NP

Rotational constants (GHz): 2.183, 0.836, 0.653

25
CP(C)[C@@H]1CC[C@H]1CN C7H16NP
C -0.268 1.790 1.917
P 1.190 1.183 0.976
C 2.071 0.317 2.337
C 0.445 -0.278 0.160
C 1.384 -1.189 -0.669
C 0.260 -1.332 -1.717
C -0.402 -0.067 -1.124
C -1.911 -0.048 -0.997
N -2.640 -0.065 -2.262
H -0.756 0.986 2.472
H 0.049 2.562 2.618
H -0.989 2.237 1.234
H 1.411 -0.365 2.877
H 2.473 1.049 3.038
H 2.907 -0.248 1.927
H -0.122 -0.873 0.885
H 2.229 -0.624 -1.064
H 1.752 -2.094 -0.192
H -0.354 -2.213 -1.520
H 0.541 -1.321 -2.768
H -0.057 0.825 -1.655
H -2.229 0.834 -0.437
H -2.229 -0.917 -0.416
H -2.381 -0.884 -2.797
H -2.375 0.735 -2.823

### CN(C)NC(=O)N[SiH3], C3H11N3OSi

Rotational constants (GHz): 2.027, 1.623, 1.112

19
CN(C)NC(=O)N[SiH3] C3H11N3OSi
C 1.486 0.895 0.901
N 0.612 0.098 0.052
C 1.155 -0.056 -1.294
N 0.365 -1.149 0.649
C -0.893 -1.690 0.403
O -1.103 -2.877 0.542
N -1.828 -0.757 0.045
Si -1.689 0.982 -0.042
H 1.032 0.988 1.883
H 1.594 1.884 0.458
H 2.476 0.439 1.000
H 2.123 -0.569 -1.275
H 0.453 -0.629 -1.896
H 1.281 0.928 -1.741
H 1.106 -1.837 0.575
H -2.739 -1.179 -0.041
H -1.096 1.552 -1.267
H -3.132 1.326 -0.131
H -1.204 1.650 1.179

### NCC[SiH2]C(N)=O, C3H10N2OSi

Rotational constants (GHz): 3.307, 1.412, 1.044

17
NCC[SiH2]C(N)=O C3H10N2OSi
N -1.253 1.223 0.574
C 0.002 1.094 1.328
C 0.504 -0.347 1.286
Si 1.306 -0.915 -0.318
C 0.198 -1.075 -1.868
N -0.978 -0.411 -1.928
O 0.619 -1.779 -2.780
H -1.527 2.196 0.524
H -1.993 0.748 1.077
H 0.733 1.761 0.868
H -0.112 1.415 2.367
H -0.308 -1.025 1.564
H 1.273 -0.476 2.053
H 2.369 0.054 -0.661
H 1.898 -2.247 -0.110
H -1.232 0.235 -1.187
H -1.499 -0.450 -2.788